## Electron affinities of radicals (computed, isolated molecules, 298.15 K, from a machine-learned potential, ±0.4 kcal/mol)

radical	anion	electron affinity (kcal/mol)
CC([O])CC1CC1	CC([O-])CC1CC1	45.7